Deprotonation enthalpies (computed, gas phase, 298.15 K, machine-learned potential, ±2 kJ/mol)

O=C(OCC(F)(F)F)C(O)C1CC1:

ion formed,atom,deprotonation enthalpy (kJ/mol)
O=C(OCC(F)(F)F)[C-](O)C1CC1,C,1501.5
O=C(OCC(F)(F)F)C([O-])C1CC1,O,1505.5

O=C(OCC(F)(F)F)C(O)CO:

ion formed,atom,deprotonation enthalpy (kJ/mol)
O=C(OCC(F)(F)F)C([O-])CO,O,1476.4
O=C(OCC(F)(F)F)C(O)C[O-],O,1481.1
O=C(OCC(F)(F)F)[C-](O)CO,C,1486.5

O=C(OCC(F)(F)F)C(O)Cc1ccccc1:

ion formed,atom,deprotonation enthalpy (kJ/mol)
O=C(OCC(F)(F)F)[C-](O)Cc1ccccc1,C,1499.3
O=C(OCC(F)(F)F)C([O-])Cc1ccccc1,O,1501.5

O=C(OCC(F)(F)F)C(O)F:

ion formed,atom,deprotonation enthalpy (kJ/mol)
O=C(OCC(F)(F)F)C([O-])F,O,1433.4
O=C(OCC(F)(F)F)[C-](O)F,C,1529.3

O=C(OCC(F)(F)F)C(O)O:

ion formed,atom,deprotonation enthalpy (kJ/mol)
O=C(OCC(F)(F)F)C([O-])O,O,1460.9
O=C(OCC(F)(F)F)[C-](O)O,C,1529.7

O=C(OCC1CC1)C(O)C1CC1:

ion formed,atom,deprotonation enthalpy (kJ/mol)
O=C(OCC1CC1)C([O-])C1CC1,O,1539.4
O=C(OCC1CC1)[C-](O)C1CC1,C,1547.3

O=C(OCC1CC1)C(O)CO:

ion formed,atom,deprotonation enthalpy (kJ/mol)
O=C(OCC1CC1)C([O-])CO,O,1499.4
O=C(OCC1CC1)C(O)C[O-],O,1506.2
O=C(OCC1CC1)[C-](O)CO,C,1522.2

O=C(OCC1CC1)C(O)Cc1ccccc1:

ion formed,atom,deprotonation enthalpy (kJ/mol)
O=C(OCC1CC1)C([O-])Cc1ccccc1,O,1520.5
O=C(OCC1CC1)[C-](O)Cc1ccccc1,C,1541.1